# Heats of reaction, computed (gas phase, 298.15 K, from a machine-learned potential, ±2 kJ/mol)

reaction	type	ΔH (kJ/mol)	ΔG (kJ/mol)
OC(O)CCl + chlorine, ClCl ⇌ OC(O)C(Cl)Cl + hydrogen chloride, Cl	chlorination of a saturated carbon	-106.7	-104.5
OCC(O)CC1CCC1 ⇌ OCC=CC1CCC1 + water, O	loss of water	48.2	0.1
SN1CCC(Br)CC1 ⇌ SN1CC=CCC1 + hydrogen bromide, Br	loss of hydrogen bromide	77.8	31.8